Heats of reaction, calculated (gas phase, 298.15 K, machine-learned potential, ±3 kJ/mol)

{"reaction": "C=CCC(=C)C1CO1 + Br → C=CCC(CBr)C1CO1", "reaction_enthalpy_kj_per_mol": -65.7, "gibbs_energy_of_reaction_kj_per_mol": -19.8}
{"reaction": "C=CCC(=C)C1CO1 + C → C=C(C)C1CO1 + C=CC", "reaction_enthalpy_kj_per_mol": 8.5, "gibbs_energy_of_reaction_kj_per_mol": 0.7}
{"reaction": "C=CCC(=C)C1CO1 + [H][H] → C=CCC(C)C1CO1", "reaction_enthalpy_kj_per_mol": -123.1, "gibbs_energy_of_reaction_kj_per_mol": -86.7}
{"reaction": "C=CCC(=C)C1CO1 + O → C=CCC(C)(O)C1CO1", "reaction_enthalpy_kj_per_mol": -63.9, "gibbs_energy_of_reaction_kj_per_mol": -13.4}
{"reaction": "C=CCC(=C)C1CO1 + BrBr → C=CCC(Br)(CBr)C1CO1", "reaction_enthalpy_kj_per_mol": -116.1, "gibbs_energy_of_reaction_kj_per_mol": -65.9}
{"reaction": "C=CCC(=C)C1CO1 + Cl → C=C(CCCCl)C1CO1", "reaction_enthalpy_kj_per_mol": -64.2, "gibbs_energy_of_reaction_kj_per_mol": -17.6}
{"reaction": "C=CCC(=C)C1CO1 + C=CC=C → C=CCC1(C2CO2)CC=CCC1", "reaction_enthalpy_kj_per_mol": -163.1, "gibbs_energy_of_reaction_kj_per_mol": -97.4}
{"reaction": "C=CCC(=C)C1CO1 + ClCl → C=CC(Cl)C(=C)C1CO1 + Cl", "reaction_enthalpy_kj_per_mol": -120.8, "gibbs_energy_of_reaction_kj_per_mol": -117.2}
{"reaction": "N#CC1CC(c2ccccc2)C(=O)O1 + O[N+](=O)[O-] → N#CC1CC(c2cccc([N+](=O)[O-])c2)C(=O)O1 + O", "reaction_enthalpy_kj_per_mol": -123.4, "gibbs_energy_of_reaction_kj_per_mol": -115.6}
{"reaction": "N#CC1CC(c2ccccc2)C(=O)O1 + ClCl → N#CC1CC(Cl)(c2ccccc2)C(=O)O1 + Cl", "reaction_enthalpy_kj_per_mol": -108.0, "gibbs_energy_of_reaction_kj_per_mol": -103.8}
{"reaction": "N#CC1CC(c2ccccc2)C(=O)O1 + ClCl → N#CC1OC(=O)C(c2ccccc2)C1Cl + Cl", "reaction_enthalpy_kj_per_mol": -110.5, "gibbs_energy_of_reaction_kj_per_mol": -107.5}
{"reaction": "N#CC1CC(c2ccccc2)C(=O)O1 + O[N+](=O)[O-] → N#CC1CC(c2ccc([N+](=O)[O-])cc2)C(=O)O1 + O", "reaction_enthalpy_kj_per_mol": -123.2, "gibbs_energy_of_reaction_kj_per_mol": -116.7}
{"reaction": "N#CC1CC(c2ccccc2)C(=O)O1 + ClCl → N#CC1CC(c2ccccc2Cl)C(=O)O1 + Cl", "reaction_enthalpy_kj_per_mol": -123.3, "gibbs_energy_of_reaction_kj_per_mol": -119.6}
{"reaction": "N#CC1CC(c2ccccc2)C(=O)O1 + ClCl → N#CC1CC(c2ccc(Cl)cc2)C(=O)O1 + Cl", "reaction_enthalpy_kj_per_mol": -121.0, "gibbs_energy_of_reaction_kj_per_mol": -118.4}
{"reaction": "N#CC1CC(c2ccccc2)C(=O)O1 + O → NC(=O)C1CC(c2ccccc2)C(=O)O1", "reaction_enthalpy_kj_per_mol": -102.0, "gibbs_energy_of_reaction_kj_per_mol": -53.9}
{"reaction": "N#CC1CC(c2ccccc2)C(=O)O1 + C → C#N + CC1CC(c2ccccc2)C(=O)O1", "reaction_enthalpy_kj_per_mol": 4.8, "gibbs_energy_of_reaction_kj_per_mol": 3.5}
{"reaction": "OCc1ccc(C2CC2)cn1 + ClCl → OCc1cc(Cl)c(C2CC2)cn1 + Cl", "reaction_enthalpy_kj_per_mol": -120.6, "gibbs_energy_of_reaction_kj_per_mol": -118.9}
{"reaction": "OCc1ccc(C2CC2)cn1 + O[N+](=O)[O-] → O=[N+]([O-])c1cc(C2CC2)cnc1CO + O", "reaction_enthalpy_kj_per_mol": -108.3, "gibbs_energy_of_reaction_kj_per_mol": -101.0}
{"reaction": "OCc1ccc(C2CC2)cn1 + [H][H] → CC(C)c1ccc(CO)nc1", "reaction_enthalpy_kj_per_mol": -153.8, "gibbs_energy_of_reaction_kj_per_mol": -121.1}
{"reaction": "OCc1ccc(C2CC2)cn1 + ClCl → OCc1ncc(C2CC2)cc1Cl + Cl", "reaction_enthalpy_kj_per_mol": -122.1, "gibbs_energy_of_reaction_kj_per_mol": -119.0}
{"reaction": "OCc1ccc(C2CC2)cn1 + ClCl → OCc1ccc(C2(Cl)CC2)cn1 + Cl", "reaction_enthalpy_kj_per_mol": -116.0, "gibbs_energy_of_reaction_kj_per_mol": -113.8}
{"reaction": "OCc1ccc(C2CC2)cn1 → O=Cc1ccc(C2CC2)cn1 + [H][H]", "reaction_enthalpy_kj_per_mol": 70.4, "gibbs_energy_of_reaction_kj_per_mol": 34.4}
{"reaction": "OCc1ccc(C2CC2)cn1 + O[N+](=O)[O-] → O=[N+]([O-])c1nc(CO)ccc1C1CC1 + O", "reaction_enthalpy_kj_per_mol": -110.5, "gibbs_energy_of_reaction_kj_per_mol": -106.2}
{"reaction": "CC#Cc1cc(=O)[nH]c(=O)[nH]1 + C → C#CC + Cc1cc(=O)[nH]c(=O)[nH]1", "reaction_enthalpy_kj_per_mol": 17.1, "gibbs_energy_of_reaction_kj_per_mol": 16.1}
{"reaction": "CC#Cc1cc(=O)[nH]c(=O)[nH]1 + [H][H] → CC=Cc1cc(=O)[nH]c(=O)[nH]1", "reaction_enthalpy_kj_per_mol": -175.5, "gibbs_energy_of_reaction_kj_per_mol": -135.0}
{"reaction": "CC#Cc1cc(=O)[nH]c(=O)[nH]1 + O[N+](=O)[O-] → CC#Cc1[nH]c(=O)[nH]c(=O)c1[N+](=O)[O-] + O", "reaction_enthalpy_kj_per_mol": -79.2, "gibbs_energy_of_reaction_kj_per_mol": -75.0}
{"reaction": "CC#Cc1cc(=O)[nH]c(=O)[nH]1 + ClCl → CC#Cc1[nH]c(=O)[nH]c(=O)c1Cl + Cl", "reaction_enthalpy_kj_per_mol": -102.2, "gibbs_energy_of_reaction_kj_per_mol": -100.3}
{"reaction": "CC#Cc1cc(=O)[nH]c(=O)[nH]1 + ClCl → O=c1cc(C#CCCl)[nH]c(=O)[nH]1 + Cl", "reaction_enthalpy_kj_per_mol": -93.3, "gibbs_energy_of_reaction_kj_per_mol": -88.8}
{"reaction": "CC(=O)OC(CS(C)(=O)=O)c1ccccc1 + ClCl → CC(=O)OC(c1ccccc1)C(Cl)S(C)(=O)=O + Cl", "reaction_enthalpy_kj_per_mol": -101.1, "gibbs_energy_of_reaction_kj_per_mol": -97.3}
{"reaction": "CC(=O)OC(CS(C)(=O)=O)c1ccccc1 + ClCl → CC(=O)OC(CS(C)(=O)=O)c1cccc(Cl)c1 + Cl", "reaction_enthalpy_kj_per_mol": -121.3, "gibbs_energy_of_reaction_kj_per_mol": -118.0}
{"reaction": "CC(=O)OC(CS(C)(=O)=O)c1ccccc1 + C → CC(=O)OCCS(C)(=O)=O + Cc1ccccc1", "reaction_enthalpy_kj_per_mol": 21.3, "gibbs_energy_of_reaction_kj_per_mol": 8.9}
{"reaction": "CC(=O)OC(CS(C)(=O)=O)c1ccccc1 + O[N+](=O)[O-] → CC(=O)OC(CS(C)(=O)=O)c1cccc([N+](=O)[O-])c1 + O", "reaction_enthalpy_kj_per_mol": -123.0, "gibbs_energy_of_reaction_kj_per_mol": -119.1}
{"reaction": "CC(=O)OC(CS(C)(=O)=O)c1ccccc1 + ClCl → CC(=O)OC(CS(=O)(=O)CCl)c1ccccc1 + Cl", "reaction_enthalpy_kj_per_mol": -97.4, "gibbs_energy_of_reaction_kj_per_mol": -96.2}
{"reaction": "CC(=O)OC(CS(C)(=O)=O)c1ccccc1 + O[N+](=O)[O-] → CC(=O)OC(CS(C)(=O)=O)c1ccc([N+](=O)[O-])cc1 + O", "reaction_enthalpy_kj_per_mol": -121.3, "gibbs_energy_of_reaction_kj_per_mol": -117.2}
{"reaction": "CC(=O)OC(CS(C)(=O)=O)c1ccccc1 + ClCl → CC(=O)OC(CS(C)(=O)=O)c1ccc(Cl)cc1 + Cl", "reaction_enthalpy_kj_per_mol": -119.6, "gibbs_energy_of_reaction_kj_per_mol": -119.5}
{"reaction": "CC(=O)OC(CS(C)(=O)=O)c1ccccc1 + O → CC(=O)O + CS(=O)(=O)CC(O)c1ccccc1", "reaction_enthalpy_kj_per_mol": 6.8, "gibbs_energy_of_reaction_kj_per_mol": 0.5}
{"reaction": "Cc1nncs1 + ClCl → Cc1nnc(Cl)s1 + Cl", "reaction_enthalpy_kj_per_mol": -106.4, "gibbs_energy_of_reaction_kj_per_mol": -104.5}
{"reaction": "Cc1nncs1 + O[N+](=O)[O-] → Cc1nnc([N+](=O)[O-])s1 + O", "reaction_enthalpy_kj_per_mol": -85.0, "gibbs_energy_of_reaction_kj_per_mol": -80.7}
{"reaction": "Cc1nncs1 + ClCl → ClCc1nncs1 + Cl", "reaction_enthalpy_kj_per_mol": -102.2, "gibbs_energy_of_reaction_kj_per_mol": -99.6}
{"reaction": "COC(O)(CS)C(F)(F)F + C → COC(C)(O)C(F)(F)F + CS", "reaction_enthalpy_kj_per_mol": 14.8, "gibbs_energy_of_reaction_kj_per_mol": 4.0}
{"reaction": "COC(O)(CS)C(F)(F)F + C → CC(F)(F)F + COC(O)CS", "reaction_enthalpy_kj_per_mol": -9.1, "gibbs_energy_of_reaction_kj_per_mol": -18.1}
{"reaction": "COC(O)(CS)C(F)(F)F → COC(=CS)C(F)(F)F + O", "reaction_enthalpy_kj_per_mol": 75.8, "gibbs_energy_of_reaction_kj_per_mol": 24.6}
{"reaction": "COC(O)(CS)C(F)(F)F + ClCl → OC(CS)(OCCl)C(F)(F)F + Cl", "reaction_enthalpy_kj_per_mol": -130.3, "gibbs_energy_of_reaction_kj_per_mol": -127.5}
{"reaction": "COC(O)(CS)C(F)(F)F + ClCl → COC(O)(C(S)Cl)C(F)(F)F + Cl", "reaction_enthalpy_kj_per_mol": -96.1, "gibbs_energy_of_reaction_kj_per_mol": -92.1}
{"reaction": "CS(=O)(=O)COC(=O)NCS + ClCl → CS(=O)(=O)COC(=O)NC(S)Cl + Cl", "reaction_enthalpy_kj_per_mol": -110.1, "gibbs_energy_of_reaction_kj_per_mol": -109.1}
{"reaction": "CS(=O)(=O)COC(=O)NCS + O → CS(=O)(=O)COC(=O)O + NCS", "reaction_enthalpy_kj_per_mol": 38.3, "gibbs_energy_of_reaction_kj_per_mol": 27.6}
{"reaction": "CS(=O)(=O)COC(=O)NCS + ClCl → O=C(NCS)OCS(=O)(=O)CCl + Cl", "reaction_enthalpy_kj_per_mol": -96.0, "gibbs_energy_of_reaction_kj_per_mol": -94.5}
{"reaction": "CS(=O)(=O)COC(=O)NCS + O → CS(=O)(=O)CO + O=C(O)NCS", "reaction_enthalpy_kj_per_mol": -2.6, "gibbs_energy_of_reaction_kj_per_mol": -12.8}